Enthalpies of isomers, computed (isolated molecules, 298.15 K)

C6H7FO4 (±0.2 kcal/mol)

| isomer | enthalpy above the lowest of these (kcal/mol) |
| --- | --- |
| COC(=O)COC(=O)/C=C/F | 0.0 |
| COC(=O)COC(=O)/C=C\F | 2.9 |

C10H17Cl (±0.5 kcal/mol)

| isomer | enthalpy above the lowest of these (kcal/mol) |
| --- | --- |
| Cl[C@@H]1CC[C@H]2CCCC[C@@H]2C1 | 0.0 |
| Cl[C@@]12CCCCC[C@@H]1CCC2 | 9.6 |
| C=C[C@@H]1[C@@H](C(C)(C)C)[C@@]1(C)Cl | 45.5 |
| C=CCCC[C@@H](Cl)C1CCC1 | 46.4 |
| C#CC[C@@H](Cl)CCC(C)(C)C | 50.2 |

C12H14N6O5 (±1 kcal/mol)

| isomer | enthalpy above the lowest of these (kcal/mol) |
| --- | --- |
| C#CO[C@@]1([N+](=O)[O-])O[C@@H](C(N)=O)C[C@]1(N)CNc1ccncn1 | 0.0 |
| CC(C)(c1nnno1)[C@@H](C[C@@H](O)c1ccc(C=O)nn1)[N+](=O)[O-] | 26.4 |

C17H29FN2S (±0.3 kcal/mol)

| isomer | enthalpy above the lowest of these (kcal/mol) |
| --- | --- |
| C=C[C@@]12CC[C@H](C)C[C@@]13NCC[C@H](F)C[C@@H]3CN[C@H](S)C2 | 0.0 |
| C=C[C@@]12CC[C@H](C)C[C@@]13NCC[C@@H](F)C[C@H]3CN[C@@H](S)C2 | 0.9 |
| C=C[C@@]12CC[C@@H](C)C[C@@]13NCC[C@@H](F)C[C@@H]3CN[C@@H](S)C2 | 5.3 |
| C=C[C@@]12CC[C@@H](C)C[C@@]13NCC[C@H](F)C[C@@H]3CN[C@H](S)C2 | 7.6 |

C8H12O3S (±0.5 kcal/mol)

| isomer | enthalpy above the lowest of these (kcal/mol) |
| --- | --- |
| CS[C@@H]1COC(=O)[C@@H]1CC(C)=O | 0.0 |
| C=C(C)[C@@H]1C(=O)OC[C@H]1[S@](C)=O | 29.4 |

CH5FNP (±0.2 kcal/mol)

| isomer | enthalpy above the lowest of these (kcal/mol) |
| --- | --- |
| NC[P@@H]F | 0.0 |
| N[P@@H]CF | 10.9 |